## Vibrations (calculated, isolated molecules, harmonic)

### C=C[C@@H](S/C=C/OC)C(=C)C, C9H14OS

Frequencies (harmonic, cm-1): 28, 47, 60, 69, 75, 173, 180, 196, 228, 253, 261, 308, 320, 362, 384, 432, 489, 523, 572, 641, 704, 786, 801, 863, 908, 911, 942, 953, 971, 976, 1006, 1019, 1037, 1070, 1154, 1184, 1191, 1205, 1250, 1283, 1291, 1314, 1322, 1348, 1410, 1450, 1464, 1474, 1489, 1503, 1506, 1515, 1651, 1688, 1694, 3026, 3036, 3071, 3095, 3100, 3130, 3139, 3146, 3162, 3165, 3200, 3207, 3229, 3240
Zero-point energy: 550 kJ/mol
Entropy at 298.15 K (vibrations below 60 cm^-1 counted as 60): 487.5 J/(mol K)
Rotational constants (GHz): 1.484, 0.518, 0.447

### COC(=O)c1nccc2nccc(NC(C)=O)c12, C12H11N3O3

Frequencies (harmonic, cm-1): 28, 37, 60, 77, 92, 125, 127, 166, 167, 173, 244, 255, 268, 306, 339, 367, 402, 468, 476, 500, 544, 547, 571, 597, 654, 698, 708, 750, 784, 818, 826, 832, 863, 866, 887, 936, 973, 995, 1002, 1024, 1042, 1060, 1061, 1108, 1155, 1183, 1187, 1224, 1258, 1273, 1290, 1314, 1349, 1375, 1399, 1408, 1441, 1459, 1482, 1485, 1498, 1498, 1504, 1528, 1588, 1603, 1630, 1657, 1748, 1774, 3055, 3069, 3133, 3154, 3162, 3171, 3191, 3194, 3220, 3259, 3508
Zero-point energy: 582 kJ/mol
Entropy at 298.15 K (vibrations below 60 cm^-1 counted as 60): 533.3 J/(mol K)
Rotational constants (GHz): 0.484, 0.450, 0.244

### C/N=C(\Cl)COC(F)(F)F, C4H5ClF3NO

Frequencies (harmonic, cm-1): 29, 38, 43, 70, 177, 219, 235, 306, 352, 442, 480, 523, 572, 607, 621, 662, 698, 860, 981, 1063, 1096, 1112, 1136, 1192, 1202, 1243, 1316, 1322, 1409, 1438, 1490, 1497, 1511, 1744, 3039, 3095, 3110, 3156, 3159
Zero-point energy: 259 kJ/mol
Entropy at 298.15 K (vibrations below 60 cm^-1 counted as 60): 430.2 J/(mol K)
Rotational constants (GHz): 2.038, 0.692, 0.625

### CC(=O)[C@@H](O)[C@H](O)Cc1ccc(N)cc1, C11H15NO3

Frequencies (harmonic, cm-1): 32, 39, 48, 91, 96, 149, 159, 171, 239, 265, 271, 320, 332, 344, 404, 409, 412, 418, 460, 500, 533, 558, 567, 615, 646, 652, 710, 735, 798, 816, 833, 840, 863, 909, 955, 962, 977, 986, 1023, 1035, 1070, 1089, 1111, 1138, 1146, 1189, 1199, 1221, 1236, 1258, 1281, 1304, 1337, 1346, 1357, 1360, 1384, 1398, 1423, 1444, 1472, 1479, 1487, 1494, 1560, 1633, 1658, 1675, 1767, 3003, 3046, 3053, 3068, 3107, 3120, 3162, 3164, 3167, 3179, 3183, 3564, 3666, 3679, 3791
Zero-point energy: 656 kJ/mol
Entropy at 298.15 K (vibrations below 60 cm^-1 counted as 60): 511.6 J/(mol K)
Rotational constants (GHz): 1.135, 0.301, 0.290